# Reaction enthalpies from bond strengths, calculated (gas phase, 298.15 K, bond dissociation enthalpies in kcal/mol, from a machine-learned potential, ±0.6 kcal/mol)

O=CCCCCCC1CC1 + O (water) → OCCC1CC1 ((2-hydroxyethyl)cyclopropane) + CCCC=O; broken C-C in O=CCCCCCC1CC1 89.0, O-H in O (water) 118.6; formed C-O in OCCC1CC1 ((2-hydroxyethyl)cyclopropane) 94.6, C-H in CCCC=O 101.5; ΔH 207.6 - 196.1 = 11.5 kcal/mol

NCCC(Cl)Cc1ccccc1 + [H][H] (hydrogen) → CC(Cl)CCN + c1ccccc1 (benzene); broken C-C in NCCC(Cl)Cc1ccccc1 103.1, H-H in [H][H] (hydrogen) 104.1; formed C-H in CC(Cl)CCN 101.7, C-H in c1ccccc1 (benzene) 112.6; ΔH 207.2 - 214.3 = -7.1 kcal/mol

C#CCNC(=O)NCCc1ccccc1 + OO (hydrogen peroxide) → C#CO (hydroxyacetylene) + O=C(NCO)NCCc1ccccc1; broken C-C in C#CCNC(=O)NCCc1ccccc1 116.4, O-O in OO (hydrogen peroxide) 50.1; formed C-O in C#CO (hydroxyacetylene) 122.4, C-O in O=C(NCO)NCCc1ccccc1 94.3; ΔH 166.5 - 216.7 = -50.2 kcal/mol

Cc1cc2ccc(-c3ccccc3)cc2o1 + OO (hydrogen peroxide) → Cc1cc2ccc(O)cc2o1 + Oc1ccccc1 (phenol); broken C-C in Cc1cc2ccc(-c3ccccc3)cc2o1 118.3, O-O in OO (hydrogen peroxide) 50.1; formed C-O in Cc1cc2ccc(O)cc2o1 110.8, C-O in Oc1ccccc1 (phenol) 111.3; ΔH 168.4 - 222.1 = -53.7 kcal/mol